Isomers of C8H10N2S2, calculated (isolated molecules, 298.15 K, machine-learned potential, ±0.5 kcal/mol)

| isomer | ΔH relative to the lowest isomer listed (kcal/mol) |
| --- | --- |
| c1n[nH]c2c1[C@@H]1SCC[C@@H]1SC2 | 0.0 |
| c1[nH]nc2c1S[C@@H]1SCCC[C@H]21 | 4.1 |
| C=C(C)NC(=S)Nc1cccs1 | 6.1 |